Calculated positions (Å), a relaxed molecule. Atoms in the order of the SMILES, hydrogens last

C=C[C@@H](N)Cc1ccccc1

Bonds of each atom but hydrogen, with their lengths:
C1: C2 1.331, H12 1.082, H13 1.081
C2: C1 1.331, C3 1.497, H14 1.085
C3: C2 1.497, N4 1.462, C5 1.534, H15 1.099
N4: C3 1.462, H16 1.012, H17 1.013
C5: C3 1.534, C6 1.503, H18 1.091, H19 1.091
C6: C5 1.503, C7 1.396, C11 1.395
C7: C6 1.396, C8 1.392, H20 1.082
C8: C7 1.392, C9 1.390, H21 1.081
C9: C8 1.390, C10 1.392, H22 1.080
C10: C9 1.392, C11 1.391, H23 1.080
C11: C6 1.395, C10 1.391, H24 1.083

Double bond: C1=C2
Aromatic bonds: C6:C7, C6:C11, C7:C8, C8:C9, C9:C10, C10:C11

Angles: C1–C2–C3 124°, C2–C3–N4 109°, C2–C3–C5 110°, N4–C3–C5 109°, C3–C5–C6 112°, C5–C6–C7 121°, C5–C6–C11 120°, C7–C6–C11 119°, C6–C7–C8 121°, C7–C8–C9 120°, C8–C9–C10 120°, C9–C10–C11 120°, C6–C11–C10 121°

24
C=C[C@@H](N)Cc1ccccc1
C -2.010 -0.307 3.348
C -0.785 -0.245 2.831
C -0.484 0.220 1.440
N 0.483 1.314 1.511
C 0.122 -0.923 0.615
C 0.415 -0.508 -0.800
C 1.699 -0.119 -1.185
C 1.953 0.310 -2.485
C 0.925 0.354 -3.419
C -0.359 -0.033 -3.047
C -0.608 -0.460 -1.747
H -2.875 -0.006 2.772
H -2.180 -0.660 4.355
H 0.078 -0.537 3.421
H -1.429 0.514 0.962
H 0.083 2.097 2.012
H 0.709 1.638 0.578
H 1.039 -1.249 1.108
H -0.580 -1.758 0.620
H 2.501 -0.153 -0.460
H 2.954 0.604 -2.767
H 1.121 0.684 -4.429
H -1.163 -0.008 -3.768
H -1.608 -0.767 -1.465